Acidities, computed (isolated molecules, 298.15 K, ±0.4 kcal/mol)

**N#CC(C=O)CF**

{"ion_formed": "N#C[C-](C=O)CF", "atom": "C", "deprotonation_enthalpy_kcal_per_mol": 323.5}

**NC(=O)C(C=O)CCF**

{"ion_formed": "NC(=O)[C-](C=O)CCF", "atom": "C", "deprotonation_enthalpy_kcal_per_mol": 331.7}
{"ion_formed": "[NH-]C(=O)C(C=O)CCF", "atom": "N", "deprotonation_enthalpy_kcal_per_mol": 348.4}

**NCC(C=O)CS**

{"ion_formed": "NCC(C=O)C[S-]", "atom": "S", "deprotonation_enthalpy_kcal_per_mol": 344.4}
{"ion_formed": "NC[C-](C=O)CS", "atom": "C", "deprotonation_enthalpy_kcal_per_mol": 352.8}

**NCC(Cl)C=O**

{"ion_formed": "NC[C-](Cl)C=O", "atom": "C", "deprotonation_enthalpy_kcal_per_mol": 351.5}

**O=CC(Br)C[SiH3]**

{"ion_formed": "O=C[C-](Br)C[SiH3]", "atom": "C", "deprotonation_enthalpy_kcal_per_mol": 349.5}

**O=CC(Cl)CCCl**

{"ion_formed": "O=C[C-](Cl)CCCl", "atom": "C", "deprotonation_enthalpy_kcal_per_mol": 347.0}

**O=CC(Cl)CO**

{"ion_formed": "O=C[C-](Cl)CO", "atom": "C", "deprotonation_enthalpy_kcal_per_mol": 346.4}
{"ion_formed": "O=CC(Cl)C[O-]", "atom": "O", "deprotonation_enthalpy_kcal_per_mol": 357.2}